# Conformers, calculated (gas phase, atoms numbered as in the SMILES, hydrogens last, from a machine-learned potential, ±0.1 kcal/mol)

## NC(=O)c1ccccc1CCC[C@@H]1CO1

conformer	shape	energy above the lowest (kcal/mol)
1	H16-N1-C2-O3 -10°; N1-C2-C4-C5 59°; C8-C9-C10-C11 -116°; C9-C10-C11-C12 54°; C10-C11-C12-C13 -156°; hydrogen bond N1-H···O15 2.28 Å	0.00
2	H16-N1-C2-O3 -8°; N1-C2-C4-C5 -116°; C8-C9-C10-C11 54°; C9-C10-C11-C12 71°; C10-C11-C12-C13 -69°; hydrogen bond N1-H···O15 1.94 Å	0.99
3	H16-N1-C2-O3 -163°; N1-C2-C4-C5 38°; C8-C9-C10-C11 87°; C9-C10-C11-C12 176°; C10-C11-C12-C13 -67°	1.15
4	H16-N1-C2-O3 -163°; N1-C2-C4-C5 39°; C8-C9-C10-C11 87°; C9-C10-C11-C12 175°; C10-C11-C12-C13 63°	1.17
5	H16-N1-C2-O3 7°; N1-C2-C4-C5 -40°; C8-C9-C10-C11 105°; C9-C10-C11-C12 174°; C10-C11-C12-C13 62°	1.39

## CS(=O)(=O)COC(=O)c1ccnnc1

conformer	shape	energy above the lowest (kcal/mol)
1	C1-S2-C5-O6 -76°; S2-C5-O6-C7 94°; C5-O6-C7-O8 0°; O6-C7-C9-C10 4°	0.00
2	C1-S2-C5-O6 69°; S2-C5-O6-C7 -97°; C5-O6-C7-O8 2°; O6-C7-C9-C10 177°	0.17
3	C1-S2-C5-O6 64°; S2-C5-O6-C7 97°; C5-O6-C7-O8 8°; O6-C7-C9-C10 175°	0.29
4	C1-S2-C5-O6 -65°; S2-C5-O6-C7 -98°; C5-O6-C7-O8 -7°; O6-C7-C9-C10 2°	0.88
5	C1-S2-C5-O6 61°; S2-C5-O6-C7 179°; C5-O6-C7-O8 1°; O6-C7-C9-C10 -174°	1.11

## C=C(/C=C\C(=O)O)SC

conformer	shape	energy above the lowest (kcal/mol)
1	C1-C2-C3-C4 75°; C3-C4-C5-O6 19°; C4-C5-O7-H14 -179°; C1-C2-S8-C9 -131°	0.00
2	C1-C2-C3-C4 65°; C3-C4-C5-O6 -149°; C4-C5-O7-H14 -180°; C1-C2-S8-C9 -134°	0.75
3	C1-C2-C3-C4 159°; C3-C4-C5-O6 106°; C4-C5-O7-H14 -179°; C1-C2-S8-C9 117°	1.61